**Conformers, calculated (isolated molecules, atoms numbered as in the SMILES, hydrogens last, ±0.4 kJ/mol)**

CC#CC(=O)CCC(=O)P(C)C

conformer,shape,energy above the lowest (kJ/mol)
1,C3-C4-C6-C7 180°; C4-C6-C7-C8 66°; C6-C7-C8-O9 29°; C7-C8-P10-C11 58°,0.00
2,C3-C4-C6-C7 180°; C4-C6-C7-C8 67°; C6-C7-C8-O9 29°; C7-C8-P10-C11 166°,0.05
3,C3-C4-C6-C7 -177°; C4-C6-C7-C8 -175°; C6-C7-C8-O9 13°; C7-C8-P10-C11 -48°,6.21
4,C3-C4-C6-C7 -177°; C4-C6-C7-C8 -170°; C6-C7-C8-O9 13°; C7-C8-P10-C11 -48°,6.30
5,C3-C4-C6-C7 179°; C4-C6-C7-C8 178°; C6-C7-C8-O9 -65°; C7-C8-P10-C11 167°,10.82

CC(=O)Nc1cccc(/C=C\C(N)=O)c1

conformer,shape,energy above the lowest (kJ/mol)
1,C1-C2-N4-C5 -180°; C2-N4-C5-C6 5°; C8-C9-C10-C11 -142°; C10-C11-C12-N13 61°; C11-C12-N13-H25 -173°,0.00
2,C1-C2-N4-C5 -178°; C2-N4-C5-C6 -1°; C8-C9-C10-C11 169°; C10-C11-C12-N13 -162°; C11-C12-N13-H25 13°,0.16
3,C1-C2-N4-C5 -177°; C2-N4-C5-C6 -4°; C8-C9-C10-C11 142°; C10-C11-C12-N13 -63°; C11-C12-N13-H25 13°,0.18
4,C1-C2-N4-C5 -178°; C2-N4-C5-C6 179°; C8-C9-C10-C11 -41°; C10-C11-C12-N13 -51°; C11-C12-N13-H25 15°,2.53
5,C1-C2-N4-C5 -179°; C2-N4-C5-C6 -1°; C8-C9-C10-C11 -43°; C10-C11-C12-N13 -45°; C11-C12-N13-H25 172°,4.18